Distorted molecules, calculated positions (pm) and forces (nN, ±0.014). Atoms in the order of the SMILES, hydrogens last

## C=C(C)[C@@H](O)CC(=O)CCC

Energy above the relaxed shape: 254 zJ

27
positions, forces
C 136.5 -207.4 -232.8 1.697 -2.566 3.159
C 79.5 -92.3 -257.4 0.050 -2.091 -5.284
C 68.9 -51.4 -403.7 -3.228 7.194 2.650
C 14.0 -14.7 -159.9 -4.399 5.566 3.451
O -128.3 12.5 -206.9 7.850 -11.038 -8.096
C 11.5 -68.5 -14.3 0.217 3.428 -1.769
C -55.0 28.4 85.8 0.770 -2.361 -1.253
O -106.0 131.2 52.0 -0.743 1.865 -0.826
C -56.5 -18.1 226.5 0.261 -3.254 0.734
C -106.8 77.7 325.0 1.158 3.863 3.827
C -5.4 199.7 344.2 -1.387 -1.103 2.598
H 144.6 -252.1 -132.5 -0.291 0.662 -0.674
H 189.4 -263.3 -305.5 0.320 -0.512 -1.339
H 119.9 -115.7 -466.8 1.588 -1.705 -1.878
H 108.4 61.2 -410.5 -0.924 -3.779 -0.312
H -41.8 -40.2 -432.9 2.709 -0.650 0.646
H 63.7 87.1 -156.4 -0.788 -1.334 -0.039
H -154.4 71.7 -152.5 -4.807 10.333 9.293
H -36.5 -162.0 -14.9 -0.983 -2.094 0.505
H 114.1 -78.2 16.1 0.817 -0.564 0.533
H -120.3 -109.4 230.9 0.625 0.552 -0.505
H 42.9 -53.2 255.0 0.234 -0.148 -0.250
H -120.2 32.4 430.0 -0.307 0.745 -2.882
H -196.4 124.0 284.5 -0.679 -0.371 0.745
H 93.0 162.5 379.9 -0.880 0.372 -0.317
H -45.0 274.5 421.8 0.870 -1.770 -1.908
H 6.6 248.4 250.0 0.251 0.758 -0.808

## C/C(=C/[N+](=O)[O-])c1ccc(Cl)cc1

Energy above the relaxed shape: 201 zJ

21
positions, forces
C -154.8 69.1 190.8 0.108 0.791 -3.029
C -52.1 -22.0 124.8 1.036 -0.229 0.417
C 2.8 -119.8 198.8 0.071 0.177 1.411
N 106.3 -211.5 148.9 -0.728 1.648 15.973
O 115.8 -231.1 39.4 1.923 -3.066 -14.120
O 175.8 -263.8 243.1 -1.456 1.225 -2.426
C -9.3 8.0 -17.5 0.656 1.006 2.357
C 125.3 51.5 -40.3 -1.695 0.401 -1.191
C 161.9 96.3 -167.0 -8.754 -3.442 -1.313
C 58.0 83.5 -271.6 4.036 1.369 3.296
Cl 106.1 137.5 -429.0 -0.600 -0.330 0.048
C -71.1 43.7 -240.4 0.150 2.459 -9.665
C -106.2 11.6 -117.9 -0.477 -2.049 5.257
H -118.9 176.1 191.9 -0.835 -1.858 -0.256
H -245.7 57.5 127.7 0.663 1.014 0.529
H -184.3 38.8 288.3 0.233 -0.548 1.412
H -13.4 -138.4 306.1 -0.130 0.466 -1.275
H 198.4 57.8 39.0 -0.250 -0.309 0.385
H 253.5 127.9 -194.4 4.634 1.674 -1.005
H -144.1 48.8 -329.0 1.595 -0.488 2.617
H -207.3 -21.5 -100.8 -0.177 0.084 0.574

## CC(=O)[C@@H]1O[C@H]1Br

Energy above the relaxed shape: 745 zJ

12
positions, forces
C -81.3 103.6 -112.2 0.747 -2.590 7.331
C -25.7 -52.6 -88.8 -6.615 18.619 -7.033
O -15.6 -114.9 -181.9 2.484 -10.085 -11.312
C -12.8 -77.4 33.6 9.304 -18.431 15.591
O -39.5 -20.9 147.5 -12.695 4.582 6.541
C 85.7 -21.5 151.3 6.884 -0.603 -3.664
Br 194.1 -110.9 273.8 -0.370 -0.682 0.238
H -183.6 106.1 -67.2 1.213 0.210 -0.490
H -14.7 168.5 -49.0 -1.216 -0.238 -1.381
H -85.4 127.7 -211.3 0.341 0.846 -4.010
H 18.9 -209.4 57.0 -2.177 5.540 -1.690
H 131.2 60.2 107.0 2.103 2.831 -0.122

## C=CCC=C=CSC

Energy above the relaxed shape: 473 zJ

18
positions, forces
C -58.9 86.9 208.4 13.978 -6.325 6.526
C -148.6 103.8 130.8 -17.035 0.123 -12.690
C -198.3 18.0 5.3 4.472 -6.110 7.568
C -102.8 -108.2 -4.4 4.060 4.844 -9.613
C -12.9 -111.3 -117.2 -10.165 -0.566 13.165
C 67.4 -111.2 -211.5 6.537 0.927 -4.461
S 240.0 -45.2 -192.6 -1.890 -3.126 -8.459
C 240.7 22.9 -42.3 -5.175 -3.678 5.867
H -45.1 149.8 284.5 0.795 3.839 4.794
H 22.1 10.8 201.4 -1.413 0.595 -0.361
H -228.3 176.3 145.5 0.723 0.842 0.578
H -296.3 -31.2 17.9 0.088 2.162 -0.409
H -172.6 78.7 -70.6 -0.473 2.805 -5.159
H -106.2 -184.5 65.6 -0.070 -2.181 1.723
H 40.1 -149.9 -307.9 0.625 -0.098 -0.611
H 154.6 88.6 -26.6 1.012 0.596 0.414
H 336.7 56.9 -36.7 3.665 2.589 1.330
H 229.3 -68.8 26.4 0.273 2.760 -0.203